Conformers, calculated (gas phase, atoms numbered as in the SMILES, hydrogens last, machine-learned potential, ±0.4 kJ/mol)

**FC(F)(F)O[C@@H]1CC[C@@]23CCCNCC[C@H]2C[C@H]3N1**

conformer: shape | ΔE (kJ/mol)
1: F1-C2-O5-C6 -57°; C2-O5-C6-C7 -130° | 0.00
2: F1-C2-O5-C6 -173°; C2-O5-C6-C7 -143°; O5 on C6 equatorial; C10 on C9 axial; C16 on C9 axial; C17 on C18 axial | 1.51
3: F1-C2-O5-C6 -164°; C2-O5-C6-C7 -71° | 5.65
4: F1-C2-O5-C6 -178°; C2-O5-C6-C7 -134° | 8.49
5: F1-C2-O5-C6 -74°; C2-O5-C6-C7 44° | 10.38

**CP(C)CC(=O)B(O)O**

1: C1-P2-C4-C5 42°; P2-C4-C5-O6 85°; C4-C5-B7-O8 -6°; C5-B7-O8-H18 -179°; C5-B7-O9-H19 1°; hydrogen bond O9-H···O6 2.24 Å | 0.00
2: C1-P2-C4-C5 179°; P2-C4-C5-O6 93°; C4-C5-B7-O8 -7°; C5-B7-O8-H18 -180°; C5-B7-O9-H19 0°; hydrogen bond O9-H···O6 2.27 Å | 2.39
3: C1-P2-C4-C5 -176°; P2-C4-C5-O6 123°; C4-C5-B7-O8 17°; C5-B7-O8-H18 8°; C5-B7-O9-H19 -3°; hydrogen bond O9-H···O6 2.28 Å | 6.96
4: C1-P2-C4-C5 171°; P2-C4-C5-O6 83°; C4-C5-B7-O8 177°; C5-B7-O8-H18 1°; C5-B7-O9-H19 -179°; hydrogen bond O8-H···O6 2.24 Å | 7.64

**CC(=O)NCN(C)C(=O)CO**

1: C1-C2-N4-C5 -176°; C2-N4-C5-N6 77°; N4-C5-N6-C7 -110°; C5-N6-C8-O9 -2°; N6-C8-C10-O11 -177°; hydrogen bond O11-H···O9 1.95 Å | 0.00
2: C1-C2-N4-C5 -176°; C2-N4-C5-N6 78°; N4-C5-N6-C7 -99°; C5-N6-C8-O9 4°; N6-C8-C10-O11 180°; hydrogen bond O11-H···O9 1.96 Å | 0.42
3: C1-C2-N4-C5 175°; C2-N4-C5-N6 -78°; N4-C5-N6-C7 100°; C5-N6-C8-O9 -3°; N6-C8-C10-O11 -180°; hydrogen bond O11-H···O9 1.96 Å | 0.43
4: C1-C2-N4-C5 177°; C2-N4-C5-N6 -79°; N4-C5-N6-C7 100°; C5-N6-C8-O9 -4°; N6-C8-C10-O11 180°; hydrogen bond O11-H···O9 1.96 Å | 0.52
5: C1-C2-N4-C5 180°; C2-N4-C5-N6 94°; N4-C5-N6-C7 -74°; C5-N6-C8-O9 -170°; N6-C8-C10-O11 180°; hydrogen bond O11-H···O9 1.93 Å | 12.47

**C=NOC(=O)CSC**

1: C1-N2-O3-C4 -174°; N2-O3-C4-O5 -178°; O3-C4-C6-S7 79°; C4-C6-S7-C8 67° | 0.00
2: C1-N2-O3-C4 175°; N2-O3-C4-O5 2°; O3-C4-C6-S7 89°; C4-C6-S7-C8 68° | 0.08
3: C1-N2-O3-C4 178°; N2-O3-C4-O5 -2°; O3-C4-C6-S7 169°; C4-C6-S7-C8 68° | 5.15
4: C1-N2-O3-C4 179°; N2-O3-C4-O5 -179°; O3-C4-C6-S7 -177°; C4-C6-S7-C8 -67° | 5.27
5: C1-N2-O3-C4 174°; N2-O3-C4-O5 -5°; O3-C4-C6-S7 -85°; C4-C6-S7-C8 79° | 5.46

**COC[P@@](CCO)n1cnnn1**

1: C1-O2-C3-P4 -180°; O2-C3-P4-C5 85°; C3-P4-C5-C6 -78°; P4-C5-C6-O7 76°; C5-C6-O7-H22 -65°; hydrogen bond O7-H···O2 1.89 Å | 0.00
2: C1-O2-C3-P4 82°; O2-C3-P4-C5 85°; C3-P4-C5-C6 -74°; P4-C5-C6-O7 78°; C5-C6-O7-H22 -71°; hydrogen bond O7-H···O2 1.90 Å | 2.03
3: C1-O2-C3-P4 -170°; O2-C3-P4-C5 -19°; C3-P4-C5-C6 -78°; P4-C5-C6-O7 53°; C5-C6-O7-H22 42°; hydrogen bond O7-H···O2 2.06 Å | 2.07
4: C1-O2-C3-P4 180°; O2-C3-P4-C5 73°; C3-P4-C5-C6 -179°; P4-C5-C6-O7 -57°; C5-C6-O7-H22 -65° | 2.99
5: C1-O2-C3-P4 172°; O2-C3-P4-C5 68°; C3-P4-C5-C6 24°; P4-C5-C6-O7 -82°; C5-C6-O7-H22 45°; hydrogen bond O7-H···O2 1.91 Å | 7.09

**C[C@@H]1C[C@H]1c1cccs1**

conformer: shape; ΔE (kJ/mol)
1: C3-C4-C5-C6 -29°; 0.00
2: C3-C4-C5-C6 103°; 0.82